## Calculated reaction energies (isolated molecules, 298.15 K, ±0.02 eV)

reaction: type, ΔH (eV)
O=CC=CCS + 1,3-butadiene (C=CC=C) = O=CC1CC=CCC1CS: Diels-Alder reaction with 1,3-butadiene, -1.592
O=CC=CCS + methylamine (CN) = CN=CC=CCS + water (O): imine formation with methylamine, -0.254